**Bond dissociation enthalpy by substituent, computed (gas phase, 298.15 K, ±2 kJ/mol)**

substituent: molecule | product | bond dissociation enthalpy (kJ/mol)
2-furyl: O=C(OCBr)OCc1ccco1 | [O]C(=O)OCBr + [CH2]c1ccco1 | 313.3
cyano: N#CCOC(=O)OCBr | [CH2]C#N + [O]C(=O)OCBr | 324.2
methylthio: CSCOC(=O)OCBr | [CH2]SC + [O]C(=O)OCBr | 346.5
acetyl: CC(=O)COC(=O)OCBr | [CH2]C(C)=O + [O]C(=O)OCBr | 350.7
trifluoromethyl: O=C(OCBr)OCC(F)(F)F | [O]C(=O)OCBr + [CH2]C(F)(F)F | 371.6
H: COC(=O)OCBr | [CH3] + [O]C(=O)OCBr | 375.6
phenoxy: O=C(OCBr)OCOc1ccccc1 | [O]C(=O)OCBr + [CH2]Oc1ccccc1 | 385.3